A distorted molecule, computed positions (bohr) and forces (hartree/bohr, ±0.00018). Atoms in the order of the SMILES, hydrogens last

Cc1ccc(C[C@H](O)[C@@H](O)Cl)cc1:

Energy above the relaxed shape: 0.1526 hartree

Positions:
C1 -1.505 -0.815 8.161
C2 -1.290 -0.894 5.124
C3 0.175 -2.861 3.847
C4 0.319 -2.758 1.296
C5 -0.971 -0.786 -0.017
C6 -0.422 -0.426 -3.073
C7 1.596 0.837 -3.687
O8 0.948 3.457 -3.065
C9 2.145 0.731 -6.770
O10 -0.117 1.799 -8.151
Cl11 5.084 2.431 -7.411
C12 -2.251 1.251 1.185
C13 -2.237 0.857 3.838
H14 -2.522 -2.658 8.709
H15 -2.232 0.766 8.774
H16 0.499 -1.529 8.808
H17 0.939 -4.527 4.851
H18 1.277 -4.152 0.216
H19 -0.234 -2.462 -3.922
H20 -2.192 0.126 -3.767
H21 3.298 0.458 -2.754
H22 2.529 4.410 -3.268
H23 2.631 -1.249 -6.981
H24 -0.194 3.386 -7.289
H25 -3.013 2.651 0.241
H26 -3.386 2.346 4.917

Forces:
C1 0.0754 -0.1642 -0.0719
C2 0.0782 -0.1207 0.1019
C3 -0.0190 0.0015 0.0363
C4 -0.0234 0.0260 -0.0157
C5 0.0193 0.0402 -0.0513
C6 -0.1363 -0.1846 0.0854
C7 0.1030 0.1484 -0.0881
O8 0.0316 0.0085 -0.0113
C9 -0.0313 0.0222 0.0342
O10 0.0663 -0.0395 0.0260
Cl11 -0.0190 -0.0049 0.0013
C12 0.0734 -0.1399 0.0472
C13 -0.1051 0.1620 -0.0561
H14 -0.0007 0.0351 -0.0047
H15 -0.0328 0.0810 0.0386
H16 -0.0338 0.0340 -0.0032
H17 -0.0024 0.0162 -0.0023
H18 0.0078 -0.0100 -0.0066
H19 -0.0037 0.0278 0.0180
H20 -0.0187 0.0209 -0.0186
H21 0.0267 -0.0163 0.0127
H22 -0.0169 -0.0051 0.0033
H23 -0.0119 0.0001 -0.0243
H24 -0.0080 0.0111 0.0038
H25 -0.0374 0.0693 -0.0413
H26 0.0186 -0.0192 -0.0131